## Bonds broken and formed (computed, gas phase, 298.15 K, bond dissociation enthalpies in kcal/mol, ±0.5 kcal/mol)

O=[N+]([O-])CC=Cc1cccc(-c2ccccc2)c1 + Br (hydrogen bromide) -> BrCC=Cc1cccc(-c2ccccc2)c1 + O=[NH+][O-]: ΔH 6.5 kcal/mol
  broken: C-N in O=[N+]([O-])CC=Cc1cccc(-c2ccccc2)c1 41.8, Br-H in Br (hydrogen bromide) 87.2
  formed: C-Br in BrCC=Cc1cccc(-c2ccccc2)c1 52.1, N-H in O=[NH+][O-] 70.4

Fc1ccc(C(Cl)Cl)cc1 + N (ammonia) -> Nc1ccc(C(Cl)Cl)cc1 + F (hydrogen fluoride): ΔH -7.7 kcal/mol
  broken: C-F in Fc1ccc(C(Cl)Cl)cc1 126.6, N-H in N (ammonia) 107.2
  formed: C-N in Nc1ccc(C(Cl)Cl)cc1 105.2, F-H in F (hydrogen fluoride) 136.3

C#Cc1nc(CN)c[nH]1 + ClCl (chlorine) -> C#Cc1nc(CN)c(Cl)[nH]1 + Cl (hydrogen chloride): ΔH -26.0 kcal/mol
  broken: C-H in C#Cc1nc(CN)c[nH]1 120.3, Cl-Cl in ClCl (chlorine) 57.8
  formed: C-Cl in C#Cc1nc(CN)c(Cl)[nH]1 101.1, H-Cl in Cl (hydrogen chloride) 103.0